**Computed geometry and vibrations of C=C(O)/C=C/N(C)C, C6H11NO (gas phase, Å, at the energy minimum)**

19
C=C(O)/C=C/N(C)C C6H11NO
C 0.952 1.650 -1.152
N -0.930 -0.844 0.925
H 0.741 -0.769 2.165
C -0.557 0.095 -0.009
H -1.372 0.473 -0.612
C -2.043 -1.697 0.561
H 1.531 0.234 0.363
H 0.111 2.753 -2.451
H -1.746 -2.500 -0.124
C 0.682 0.592 -0.198
H 0.765 -2.110 1.005
H 3.014 1.823 -0.795
H -0.324 -2.156 2.408
H -2.813 -1.100 0.079
C 2.167 2.180 -1.359
H -2.466 -2.147 1.458
C 0.122 -1.506 1.658
O -0.158 2.064 -1.840
H 2.326 2.966 -2.083

Frequencies (harmonic, cm-1): 69, 120, 141, 184, 226, 231, 298, 350, 364, 391, 464, 547, 586, 624, 699, 772, 825, 882, 933, 973, 988, 1086, 1121, 1129, 1172, 1213, 1240, 1327, 1358, 1390, 1401, 1449, 1463, 1476, 1493, 1498, 1517, 1530, 1662, 1713, 2978, 2985, 3086, 3088, 3133, 3136, 3161, 3196, 3211, 3261, 3842
Zero-point energy: 430.5 kJ/mol
Entropy at 298.15 K (vibrations below 60 cm^-1 counted as 60): 391.7 J/(mol K)
Rotational constants (GHz): 4.760, 1.001, 0.844